Computed conformers (isolated molecules, atoms numbered as in the SMILES, hydrogens last, from a machine-learned potential, ±0.4 kJ/mol)

**CC(=O)OC(CF)CF**

conformer,shape,ΔE (kJ/mol)
1,C1-C2-O4-C5 180°; C2-O4-C5-C6 80°; O4-C5-C6-F7 61°; O4-C5-C8-F9 176°,0.0
2,C1-C2-O4-C5 -179°; C2-O4-C5-C6 -117°; O4-C5-C6-F7 65°; O4-C5-C8-F9 -66°,8.5
3,C1-C2-O4-C5 -176°; C2-O4-C5-C6 70°; O4-C5-C6-F7 63°; O4-C5-C8-F9 -150°,8.8
4,C1-C2-O4-C5 180°; C2-O4-C5-C6 64°; O4-C5-C6-F7 60°; O4-C5-C8-F9 -60°,13.2
5,C1-C2-O4-C5 178°; C2-O4-C5-C6 86°; O4-C5-C6-F7 -180°; O4-C5-C8-F9 168°,14.5

**CC(C)c1ncc(CBr)o1**

conformer,shape,ΔE (kJ/mol)
1,C1-C2-C4-N5 9°; C6-C7-C8-Br9 107°,0.0
2,C1-C2-C4-N5 -117°; C6-C7-C8-Br9 106°,0.9

**CN(C)[C@@H]1C[C@@H]1OC(=O)[C@@]12CCS[C@@H]1CCCCCS2**

conformer,shape,ΔE (kJ/mol)
1,C1-N2-C4-C5 156°; C5-C6-O7-C8 -174°; C6-O7-C8-O9 -1°; O7-C8-C10-C11 15°,0.0
2,C1-N2-C4-C5 -84°; C5-C6-O7-C8 73°; C6-O7-C8-O9 6°; O7-C8-C10-C11 19°,2.6
3,C1-N2-C4-C5 151°; C5-C6-O7-C8 84°; C6-O7-C8-O9 4°; O7-C8-C10-C11 -164°,2.9
4,C1-N2-C4-C5 -77°; C5-C6-O7-C8 -168°; C6-O7-C8-O9 1°; O7-C8-C10-C11 -169°,3.0
5,C1-N2-C4-C5 -78°; C5-C6-O7-C8 -167°; C6-O7-C8-O9 -1°; O7-C8-C10-C11 20°,4.2

**CN(C)[C@@H]1C[C@@H]1OC(=O)[C@]12CCS[C@H]1CCCCCS2**

conformer,shape,ΔE (kJ/mol)
1,C1-N2-C4-C5 152°; C5-C6-O7-C8 91°; C6-O7-C8-O9 5°; O7-C8-C10-C11 -20°,0.0
2,C1-N2-C4-C5 159°; C5-C6-O7-C8 -166°; C6-O7-C8-O9 0°; O7-C8-C10-C11 166°,3.3
3,C1-N2-C4-C5 152°; C5-C6-O7-C8 92°; C6-O7-C8-O9 5°; O7-C8-C10-C11 -23°,5.3
4,C1-N2-C4-C5 157°; C5-C6-O7-C8 86°; C6-O7-C8-O9 10°; O7-C8-C10-C11 168°,9.1
5,C1-N2-C4-C5 158°; C5-C6-O7-C8 -168°; C6-O7-C8-O9 2°; O7-C8-C10-C11 159°,14.8

**CN(C)[C@@H]1C[C@H]1OC(=O)[C@@]12CCS[C@@H]1CCCCCS2**

conformer,shape,ΔE (kJ/mol)
1,C1-N2-C4-C5 -82°; C5-C6-O7-C8 153°; C6-O7-C8-O9 3°; O7-C8-C10-C11 -164°,0.0
2,C1-N2-C4-C5 -83°; C5-C6-O7-C8 -88°; C6-O7-C8-O9 -5°; O7-C8-C10-C11 24°,3.3
3,C1-N2-C4-C5 -83°; C5-C6-O7-C8 -139°; C6-O7-C8-O9 1°; O7-C8-C10-C11 -163°,8.4
4,C1-N2-C4-C5 -83°; C5-C6-O7-C8 -91°; C6-O7-C8-O9 -6°; O7-C8-C10-C11 29°,15.3

**CN(C)[C@@H]1C[C@H]1OC(=O)[C@@]12CCS[C@H]1CCCCCS2**

conformer,shape,ΔE (kJ/mol)
1,C1-N2-C4-C5 154°; C5-C6-O7-C8 155°; C6-O7-C8-O9 6°; O7-C8-C10-C11 4°,0.0
2,C1-N2-C4-C5 155°; C5-C6-O7-C8 160°; C6-O7-C8-O9 -3°; O7-C8-C10-C11 -163°,3.4
3,C1-N2-C4-C5 -82°; C5-C6-O7-C8 160°; C6-O7-C8-O9 3°; O7-C8-C10-C11 -65°,5.6
4,C1-N2-C4-C5 -83°; C5-C6-O7-C8 157°; C6-O7-C8-O9 1°; O7-C8-C10-C11 -167°,13.4